Distorted molecules: computed positions (Å) and forces (eV/Å, ±0.009); atoms in the order of the SMILES, hydrogens last

CC(=O)CCOC(=S)CC(F)F

Energy above the relaxed shape: 3.289 eV

atom	x (Å)	y (Å)	z (Å)	Fx (eV/Å)	Fy (eV/Å)	Fz (eV/Å)
C1	1.606	-1.621	1.798	7.705	6.101	2.920
C2	1.502	-0.064	1.292	1.818	-7.524	-3.670
O3	1.131	0.835	1.883	-1.858	4.737	3.924
C4	1.823	-0.015	-0.160	-0.379	3.152	-3.131
C5	1.103	1.332	-0.870	2.306	-0.737	6.253
O6	-0.238	1.229	-0.683	-1.464	0.353	1.357
C7	-0.905	0.410	-1.450	-1.350	3.511	3.035
S8	-0.489	-0.307	-2.683	3.252	-4.100	-6.702
C9	-2.250	0.404	-1.058	-7.570	-1.659	1.585
C10	-2.379	-0.128	0.387	0.403	2.043	0.143
F11	-1.757	-1.316	0.538	0.072	-0.132	-0.158
F12	-3.669	-0.272	0.704	-0.920	-0.527	-0.063
H13	0.962	-2.117	1.319	-5.230	-3.971	-3.190
H14	1.546	-1.477	2.870	-0.346	-0.924	0.163
H15	2.696	-2.013	1.504	-2.343	0.868	0.683
H16	1.527	-0.849	-0.784	-0.316	-0.451	0.470
H17	2.885	0.095	-0.385	0.181	0.007	0.474
H18	1.339	2.223	-0.199	0.310	-1.076	-1.326
H19	1.290	1.425	-1.846	1.343	0.420	-3.593
H20	-2.925	1.377	-1.127	1.978	-1.620	0.205
H21	-2.951	-0.414	-1.593	1.948	1.864	0.553
H22	-1.995	0.597	1.107	0.459	-0.334	0.068

CC#C/C=C\[C@H](F)C=O

Energy above the relaxed shape: 1.064 eV

atom	x (Å)	y (Å)	z (Å)	Fx (eV/Å)	Fy (eV/Å)	Fz (eV/Å)
C1	-2.907	1.272	-0.304	-3.470	-1.130	-0.310
C2	-1.532	1.218	-0.202	7.409	-0.118	1.150
C3	-0.282	1.229	-0.011	-4.695	-0.382	-0.930
C4	1.123	1.180	0.111	0.609	-0.280	0.354
C5	1.855	0.109	0.452	-1.284	-1.711	-0.572
C6	1.224	-1.344	0.632	-1.847	5.683	1.217
F7	1.874	-1.834	1.617	2.758	-2.810	3.284
C8	1.324	-2.028	-0.604	-2.104	-1.925	-2.937
O9	1.837	-3.101	-0.810	0.699	0.174	0.276
H10	-3.413	0.275	-0.153	0.695	0.776	-0.295
H11	-3.216	1.635	-1.285	-0.115	0.082	0.112
H12	-3.345	1.886	0.468	-0.107	0.501	0.135
H13	1.652	2.089	-0.040	0.275	0.773	-0.071
H14	2.935	0.078	0.561	-0.184	0.368	-0.077
H15	0.177	-1.196	1.069	0.680	-0.191	-1.632
H16	0.647	-1.594	-1.393	0.681	0.191	0.293

O=C1OC[C@H](CCO)[C@H]1Cc1ccccc1

Energy above the relaxed shape: 0.987 eV

atom	x (Å)	y (Å)	z (Å)	Fx (eV/Å)	Fy (eV/Å)	Fz (eV/Å)
O1	-0.849	-3.208	0.991	-0.027	0.047	0.020
C2	-0.757	-2.053	1.299	0.125	-0.192	-0.246
O3	-0.108	-1.645	2.408	-0.098	0.028	-0.078
C4	-0.187	-0.209	2.530	0.065	0.148	0.039
C5	-0.491	0.303	1.123	0.018	0.050	0.778
C6	-1.184	1.654	1.053	0.041	-0.027	0.014
C7	-0.301	2.816	1.447	-0.039	0.018	0.011
O8	0.059	2.651	2.814	0.031	0.040	0.011
C9	-1.328	-0.848	0.572	0.569	1.332	0.918
C10	-1.292	-0.835	-0.907	-3.159	-7.074	-0.615
C11	-0.039	-0.957	-1.615	1.537	1.420	-0.379
C12	0.835	-2.045	-1.588	-0.192	-0.131	0.149
C13	2.095	-1.954	-2.172	-0.123	-0.002	-0.037
C14	2.498	-0.779	-2.795	0.029	0.041	-0.011
C15	1.632	0.308	-2.835	-0.036	0.045	-0.132
C16	0.375	0.215	-2.248	0.557	0.041	-0.396
H17	0.756	0.137	2.934	0.021	-0.016	0.034
H18	-0.988	0.038	3.228	0.006	-0.002	-0.008
H19	0.446	0.346	0.561	-0.006	-0.020	-0.014
H20	-2.071	1.646	1.691	-0.007	-0.003	0.006
H21	-1.525	1.824	0.028	-0.009	0.008	-0.006
H22	-0.840	3.756	1.305	0.012	-0.014	-0.004
H23	0.591	2.833	0.814	0.020	-0.002	-0.010
H24	0.616	3.386	3.075	-0.030	-0.037	-0.013
H25	-2.354	-0.746	0.947	0.000	-0.011	-0.166
H26	-1.852	-1.994	-1.144	1.233	2.779	0.513
H27	-2.036	-0.260	-1.367	-0.593	1.536	-0.469
H28	0.525	-2.962	-1.104	0.007	0.018	0.024
H29	2.759	-2.806	-2.143	-0.016	-0.005	0.004
H30	3.475	-0.713	-3.252	0.001	0.003	0.017
H31	1.933	1.224	-3.325	0.017	-0.006	-0.007
H32	-0.300	1.063	-2.287	0.046	-0.014	0.053

Cc1cccc(/C=C\OC(F)(F)F)c1

Energy above the relaxed shape: 1.628 eV

atom	x (Å)	y (Å)	z (Å)	Fx (eV/Å)	Fy (eV/Å)	Fz (eV/Å)
C1	0.906	2.296	1.868	0.005	0.011	0.011
C2	0.151	1.880	0.637	0.005	0.007	-0.004
C3	-0.466	2.837	-0.171	0.001	-0.021	0.014
C4	-1.185	2.451	-1.295	-0.010	0.032	-0.025
C5	-1.290	1.108	-1.626	-0.029	-0.012	-0.018
C6	-0.676	0.129	-0.838	0.004	0.000	-0.011
C7	-0.819	-1.264	-1.263	0.029	0.072	0.057
C8	-0.313	-2.384	-0.750	-0.176	-0.159	-0.323
O9	0.475	-2.384	0.391	1.135	-0.564	1.336
C10	1.124	-3.535	0.654	0.925	0.282	1.497
F11	2.005	-3.321	2.108	-2.874	-0.677	-4.728
F12	1.975	-3.866	-0.318	-0.100	0.309	1.440
F13	0.289	-4.564	0.807	1.034	0.780	0.686
C14	0.041	0.536	0.296	-0.001	0.002	-0.001
H15	0.219	2.514	2.687	0.002	-0.004	-0.006
H16	1.580	1.509	2.199	-0.002	-0.001	0.002
H17	1.492	3.195	1.683	-0.006	-0.011	-0.001
H18	-0.380	3.886	0.083	-0.003	-0.005	-0.003
H19	-1.661	3.198	-1.916	0.011	-0.022	0.015
H20	-1.848	0.810	-2.504	0.013	0.003	0.011
H21	-1.431	-1.426	-2.141	0.016	-0.018	0.022
H22	-0.504	-3.357	-1.176	0.007	0.002	0.013
H23	0.522	-0.201	0.920	0.014	-0.004	0.018

C=C[C@H]1C(=O)NC(=O)[C@@H]1C=O

Energy above the relaxed shape: 0.391 eV

atom	x (Å)	y (Å)	z (Å)	Fx (eV/Å)	Fy (eV/Å)	Fz (eV/Å)
C1	0.945	1.812	1.454	2.523	1.472	1.821
C2	-0.159	1.646	0.809	-2.549	-1.718	-1.289
C3	-0.616	0.268	0.231	0.136	2.651	0.322
C4	-1.290	0.515	-1.119	-0.083	0.244	0.450
O5	-2.109	1.344	-1.403	-0.123	0.033	0.089
N6	-0.775	-0.410	-1.997	0.410	-0.236	0.494
C7	0.218	-1.163	-1.476	2.646	-3.172	-0.199
O8	0.852	-2.091	-2.027	-1.789	2.408	1.006
C9	0.489	-0.710	-0.013	-1.945	-0.638	-1.147
C10	0.499	-1.882	0.911	-0.359	-1.452	1.221
O11	-0.237	-2.006	1.884	0.864	0.459	-1.284
H12	1.697	1.052	1.639	-0.169	-0.064	-0.157
H13	1.179	2.799	1.906	-0.179	-0.790	-0.417
H14	-0.892	2.438	0.737	0.025	-0.008	-0.163
H15	-1.380	-0.106	0.899	-0.149	-0.336	0.217
H16	-1.103	-0.553	-2.913	-0.409	-0.017	-1.144
H17	1.436	-0.259	-0.051	1.433	0.610	0.116
H18	1.209	-2.708	0.652	-0.282	0.555	0.060

COC[C@H]1C[C@H]1/C=C/C(C)=O

Energy above the relaxed shape: 0.168 eV

atom	x (Å)	y (Å)	z (Å)	Fx (eV/Å)	Fy (eV/Å)	Fz (eV/Å)
C1	-0.041	-2.023	-2.179	-0.003	0.026	0.016
O2	-0.286	-1.700	-0.829	0.023	-0.010	-0.016
C3	-1.605	-1.233	-0.646	-0.012	-0.006	0.011
C4	-1.847	-0.857	0.792	-0.032	0.034	0.009
C5	-0.939	-1.312	1.885	-0.014	0.027	0.049
C6	-0.991	0.159	1.523	-1.296	1.496	1.632
C7	0.157	0.783	0.859	-0.044	0.114	0.072
C8	0.481	2.078	0.987	0.007	0.006	-0.002
C9	1.635	2.706	0.319	0.008	-0.010	-0.009
C10	2.531	1.857	-0.552	0.008	0.030	0.016
O11	1.858	3.894	0.473	-0.006	-0.017	-0.001
H12	-0.148	-1.143	-2.821	-0.005	-0.013	0.004
H13	-0.729	-2.797	-2.528	-0.005	-0.004	-0.006
H14	0.977	-2.393	-2.244	0.008	-0.003	-0.003
H15	-2.313	-2.019	-0.935	0.002	-0.002	0.002
H16	-1.786	-0.369	-1.298	-0.005	0.013	-0.010
H17	-2.899	-0.801	1.034	-0.003	-0.005	-0.002
H18	-0.051	-1.845	1.583	0.001	0.005	0.006
H19	-1.371	-1.611	2.828	0.002	-0.004	-0.009
H20	-1.581	0.868	2.277	1.385	-1.622	-1.750
H21	0.753	0.136	0.228	-0.012	-0.023	0.005
H22	-0.107	2.747	1.605	-0.001	-0.019	-0.002
H23	3.311	2.487	-0.965	0.005	0.002	-0.002
H24	2.979	1.053	0.031	0.005	-0.009	0.006
H25	1.962	1.400	-1.361	-0.018	-0.011	-0.018